Bonds broken and formed, calculated (gas phase, 298.15 K, bond dissociation enthalpies in kcal/mol, machine-learned potential, ±0.5 kcal/mol)

CSCc1ccco1 + chloromethane (CCl) -> methane (C) + CSC(Cl)c1ccco1: ΔH -2.7 kcal/mol
  broken: H-C in CSCc1ccco1 82.5, C-Cl in chloromethane (CCl) 83.6
  formed: H-C in methane (C) 104.7, C-Cl in CSC(Cl)c1ccco1 64.1